## Heats of reaction (calculated, isolated molecules, 298.15 K, ±0.03 eV)

reaction,ΔH (eV),Gibbs energy of reaction (eV)
NCCOCC(N)=O + C (methane) → CCOCC(N)=O + CN (methylamine),0.240,0.101
COc1cnsn1 + O[N+](=O)[O-] (nitric acid) → COc1nsnc1[N+](=O)[O-] + O (water),-0.884,-0.831